Vibrations (calculated, isolated molecules, harmonic)

NS(=O)(=O)[C@H]1CCC[C@H]2[C@H](OCS[C@H]2CO)[C@@H]1F, C10H18FNO4S2:

Vibrational wavenumbers, cm⁻¹: 32, 52, 76, 88, 113, 128, 154, 174, 184, 212, 217, 239, 256, 260, 290, 298, 321, 339, 345, 357, 420, 435, 457, 460, 470, 496, 530, 570, 580, 639, 687, 704, 730, 768, 793, 838, 859, 867, 885, 913, 952, 968, 983, 1031, 1039, 1055, 1061, 1081, 1092, 1097, 1106, 1117, 1137, 1161, 1191, 1194, 1198, 1215, 1231, 1260, 1265, 1271, 1289, 1297, 1311, 1333, 1340, 1345, 1356, 1377, 1382, 1389, 1403, 1411, 1414, 1427, 1434, 1458, 1484, 1488, 1500, 1505, 1531, 1598, 2968, 3017, 3022, 3032, 3034, 3036, 3044, 3048, 3067, 3076, 3083, 3090, 3097, 3113, 3141, 3540, 3657, 3859
Zero-point energy: 185.8 kcal/mol
Entropy at 298.15 K (vibrations below 60 cm^-1 counted as 60): 561.9 J/(mol K)
Rotational constants (GHz): 0.716, 0.199, 0.187

NS(=O)(=O)[C@H]1CCC[C@H]2[C@H](OCS[C@@H]2CO)[C@H]1F, C10H18FNO4S2:

Vibrational wavenumbers, cm⁻¹: 48, 57, 65, 92, 117, 139, 154, 174, 183, 203, 215, 236, 242, 246, 296, 303, 312, 332, 360, 384, 399, 422, 451, 477, 485, 503, 516, 535, 627, 651, 679, 693, 727, 743, 775, 821, 856, 870, 886, 918, 953, 967, 993, 997, 1034, 1050, 1064, 1075, 1093, 1101, 1111, 1121, 1141, 1152, 1176, 1198, 1213, 1219, 1245, 1258, 1270, 1275, 1286, 1305, 1322, 1337, 1345, 1345, 1362, 1375, 1385, 1395, 1400, 1400, 1416, 1424, 1435, 1448, 1487, 1492, 1501, 1506, 1528, 1583, 2988, 3018, 3026, 3026, 3048, 3052, 3055, 3066, 3071, 3072, 3082, 3100, 3104, 3106, 3136, 3528, 3645, 3857
Zero-point energy: 185.8 kcal/mol
Entropy at 298.15 K (vibrations below 60 cm^-1 counted as 60): 562.6 J/(mol K)
Rotational constants (GHz): 0.727, 0.209, 0.199

NS(=O)(=O)[C@H]1CCC[C@H]2C[C@H]21, C7H13NO2S:

Vibrational wavenumbers, cm⁻¹: 67, 94, 146, 196, 219, 266, 276, 290, 365, 385, 429, 444, 487, 527, 584, 605, 656, 748, 772, 817, 843, 874, 899, 922, 948, 971, 982, 1036, 1062, 1082, 1092, 1110, 1126, 1140, 1167, 1175, 1209, 1229, 1249, 1291, 1301, 1341, 1368, 1377, 1382, 1398, 1401, 1426, 1492, 1501, 1504, 1516, 1591, 3029, 3034, 3036, 3050, 3084, 3091, 3112, 3142, 3170, 3187, 3234, 3536, 3649
Zero-point energy: 128.3 kcal/mol
Entropy at 298.15 K (vibrations below 60 cm^-1 counted as 60): 417.9 J/(mol K)
Rotational constants (GHz): 1.868, 0.747, 0.641

NS(=O)(=O)[C@H]1CCC[C@@H]2C[C@H]21, C7H13NO2S:

Vibrational wavenumbers, cm⁻¹: 64, 116, 128, 182, 195, 254, 274, 305, 348, 401, 415, 440, 506, 518, 538, 597, 639, 713, 768, 820, 854, 873, 887, 894, 912, 958, 997, 1025, 1039, 1086, 1091, 1111, 1128, 1157, 1185, 1194, 1209, 1224, 1256, 1292, 1299, 1315, 1330, 1352, 1374, 1398, 1415, 1453, 1488, 1496, 1506, 1511, 1590, 3039, 3049, 3054, 3075, 3085, 3102, 3112, 3117, 3134, 3157, 3228, 3540, 3654
Zero-point energy: 127.9 kcal/mol
Entropy at 298.15 K (vibrations below 60 cm^-1 counted as 60): 420.0 J/(mol K)
Rotational constants (GHz): 1.808, 0.795, 0.658

NS(=O)(=O)[C@H]1CCC[C@@H]2C[C@@H]21, C7H13NO2S:

Vibrational wavenumbers, cm⁻¹: 65, 69, 163, 200, 226, 253, 290, 316, 360, 383, 422, 437, 477, 525, 568, 614, 650, 759, 765, 822, 840, 861, 908, 917, 945, 972, 1009, 1051, 1056, 1081, 1089, 1107, 1113, 1136, 1170, 1182, 1200, 1236, 1248, 1283, 1292, 1332, 1365, 1383, 1389, 1401, 1408, 1430, 1492, 1498, 1505, 1514, 1594, 3028, 3033, 3038, 3045, 3072, 3091, 3116, 3140, 3163, 3183, 3232, 3538, 3650
Zero-point energy: 128.2 kcal/mol
Entropy at 298.15 K (vibrations below 60 cm^-1 counted as 60): 419.6 J/(mol K)
Rotational constants (GHz): 1.841, 0.722, 0.628

NS(=O)(=O)[C@H]1CCC[C@H]2CCCC[C@H](C(=O)O)[C@H]21, C12H21NO4S:

Vibrational wavenumbers, cm⁻¹: 45, 94, 107, 125, 139, 144, 172, 192, 204, 233, 253, 260, 280, 302, 308, 338, 362, 384, 406, 422, 441, 450, 504, 527, 547, 569, 581, 609, 632, 657, 674, 750, 774, 787, 814, 841, 855, 878, 890, 914, 921, 940, 952, 978, 996, 1003, 1045, 1056, 1080, 1098, 1106, 1118, 1135, 1136, 1156, 1170, 1185, 1190, 1203, 1226, 1240, 1265, 1271, 1281, 1290, 1297, 1328, 1333, 1338, 1345, 1349, 1368, 1378, 1381, 1390, 1391, 1393, 1398, 1405, 1413, 1447, 1490, 1494, 1497, 1499, 1510, 1517, 1518, 1579, 1784, 2996, 3023, 3025, 3027, 3031, 3047, 3049, 3056, 3066, 3070, 3071, 3075, 3082, 3085, 3091, 3097, 3107, 3116, 3488, 3629, 3774
Zero-point energy: 212.1 kcal/mol
Entropy at 298.15 K (vibrations below 60 cm^-1 counted as 60): 530.4 J/(mol K)
Rotational constants (GHz): 0.535, 0.379, 0.276